## Bonds broken and formed, computed (gas phase, 298.15 K, bond dissociation enthalpies in kJ/mol, ±2 kJ/mol)

N#CCN=C=S + chlorine (ClCl) -> N#CC(Cl)N=C=S + hydrogen chloride (Cl)
Broken: C-H in N#CCN=C=S 350, Cl-Cl in chlorine (ClCl) 242
Formed: C-Cl in N#CC(Cl)N=C=S 256, H-Cl in hydrogen chloride (Cl) 431
ΔH = 592 - 687 = -95 kJ/mol

NC(=O)CN=C=S + chloromethane (CCl) -> CNC(=O)CN=C=S + hydrogen chloride (Cl)
Broken: N-H in NC(=O)CN=C=S 484, C-Cl in chloromethane (CCl) 350
Formed: N-C in CNC(=O)CN=C=S 413, H-Cl in hydrogen chloride (Cl) 431
ΔH = 834 - 844 = -10 kJ/mol